Computed conformers (gas phase, atoms numbered as in the SMILES, hydrogens last, machine-learned potential, ±0.1 kcal/mol)

N#Cc1cncc(S(=O)(=O)Nc2nccs2)c1

conformer	shape	energy above the lowest (kcal/mol)
1	C6-C7-S8-O9 -159°; C7-S8-N11-C12 61°; S8-N11-C12-N13 -135°	0.00
2	C6-C7-S8-O9 -155°; C7-S8-N11-C12 -62°; S8-N11-C12-N13 140°	0.23
3	C6-C7-S8-O9 152°; C7-S8-N11-C12 -78°; S8-N11-C12-N13 27°	1.82
4	C6-C7-S8-O9 -20°; C7-S8-N11-C12 -66°; S8-N11-C12-N13 13°	2.30
5	C6-C7-S8-O9 157°; C7-S8-N11-C12 78°; S8-N11-C12-N13 -29°	2.30

C=Cc1ccncc1C(=O)O

conformer	shape	energy above the lowest (kcal/mol)
1	C1-C2-C3-C4 -35°; C7-C8-C9-O10 170°; C8-C9-O11-H18 179°	0.00
2	C1-C2-C3-C4 34°; C7-C8-C9-O10 17°; C8-C9-O11-H18 178°	1.24
3	C1-C2-C3-C4 40°; C7-C8-C9-O10 34°; C8-C9-O11-H18 2°	5.13
4	C1-C2-C3-C4 141°; C7-C8-C9-O10 -35°; C8-C9-O11-H18 10°	6.07

Cc1coc(O[Si](C)(C)C)c1

conformer	shape	energy above the lowest (kcal/mol)
1	O4-C5-O6-Si7 -30°; C5-O6-Si7-C8 -168°	0.00
2	O4-C5-O6-Si7 -172°; C5-O6-Si7-C8 177°	0.68

N#C[C@]1(B(O)O)CC[C@H]2C[C@H]21

conformer	shape	energy above the lowest (kcal/mol)
1	C2-C3-B4-O5 12°; C3-B4-O5-H12 -4°; C3-B4-O6-H13 -178°	0.00
2	C2-C3-B4-O5 127°; C3-B4-O5-H12 178°; C3-B4-O6-H13 -180°	5.99
3	C2-C3-B4-O5 -149°; C3-B4-O5-H12 5°; C3-B4-O6-H13 -8°	8.58